Conformers (computed, isolated molecules, atoms numbered as in the SMILES, hydrogens last, from a machine-learned potential, ±0.1 kcal/mol)

**C1N[C@H]2CCSC[C@H]2O1**

conformer,shape,energy above the lowest (kcal/mol)
1,differs in other angles,0.00
2,differs in other angles,0.35
3,differs in other angles,0.54
4,differs in other angles,3.30
5,differs in other angles,3.98

**C[C@H](Cc1ccccc1)N=O**

conformer,shape,energy above the lowest (kcal/mol)
1,C1-C2-C3-C4 66°; C2-C3-C4-C5 -103°; C1-C2-N10-O11 -124°,0.00
2,C1-C2-C3-C4 176°; C2-C3-C4-C5 -87°; C1-C2-N10-O11 -113°,0.19
3,C1-C2-C3-C4 66°; C2-C3-C4-C5 75°; C1-C2-N10-O11 118°,0.20
4,C1-C2-C3-C4 -54°; C2-C3-C4-C5 -81°; C1-C2-N10-O11 -2°,0.30
5,C1-C2-C3-C4 -46°; C2-C3-C4-C5 -78°; C1-C2-N10-O11 -105°,1.22

**CC(=O)C[SiH2]Cc1ccccc1**

conformer,shape,energy above the lowest (kcal/mol)
1,C1-C2-C4-Si5 -99°; C2-C4-Si5-C6 -69°; C4-Si5-C6-C7 -61°; Si5-C6-C7-C8 -85°,0.00
2,C1-C2-C4-Si5 157°; C2-C4-Si5-C6 -52°; C4-Si5-C6-C7 -43°; Si5-C6-C7-C8 -75°,0.82
3,C1-C2-C4-Si5 153°; C2-C4-Si5-C6 -48°; C4-Si5-C6-C7 -41°; Si5-C6-C7-C8 106°,0.83
4,C1-C2-C4-Si5 -72°; C2-C4-Si5-C6 -43°; C4-Si5-C6-C7 72°; Si5-C6-C7-C8 73°,0.95
5,C1-C2-C4-Si5 -97°; C2-C4-Si5-C6 -64°; C4-Si5-C6-C7 -178°; Si5-C6-C7-C8 -89°,1.58

**COC[C@H](SC)c1ccccc1**

conformer,shape,energy above the lowest (kcal/mol)
1,C1-O2-C3-C4 -176°; O2-C3-C4-S5 -170°; C3-C4-S5-C6 -180°; C3-C4-C7-C8 66°,0.00
2,C1-O2-C3-C4 177°; O2-C3-C4-S5 -61°; C3-C4-S5-C6 -175°; C3-C4-C7-C8 -112°,0.42
3,C1-O2-C3-C4 -101°; O2-C3-C4-S5 -171°; C3-C4-S5-C6 178°; C3-C4-C7-C8 71°,0.71
4,C1-O2-C3-C4 -180°; O2-C3-C4-S5 -173°; C3-C4-S5-C6 -78°; C3-C4-C7-C8 -165°,0.80
5,C1-O2-C3-C4 -176°; O2-C3-C4-S5 59°; C3-C4-S5-C6 -83°; C3-C4-C7-C8 -155°,0.99

**CC(C)(C)COC(=O)NCS**

conformer,shape,energy above the lowest (kcal/mol)
1,C1-C2-C5-O6 -179°; C2-C5-O6-C7 -105°; C5-O6-C7-O8 -4°; O6-C7-N9-C10 167°; C7-N9-C10-S11 -74°,0.00
2,C1-C2-C5-O6 179°; C2-C5-O6-C7 -178°; C5-O6-C7-O8 0°; O6-C7-N9-C10 -167°; C7-N9-C10-S11 72°,0.03
3,C1-C2-C5-O6 -179°; C2-C5-O6-C7 180°; C5-O6-C7-O8 0°; O6-C7-N9-C10 16°; C7-N9-C10-S11 74°,1.47
4,C1-C2-C5-O6 61°; C2-C5-O6-C7 -109°; C5-O6-C7-O8 1°; O6-C7-N9-C10 -15°; C7-N9-C10-S11 -78°,1.60

**COC(=O)c1cncnc1CCn1nnc2ccnnc21**

conformer,shape,energy above the lowest (kcal/mol)
1,C1-O2-C3-O4 -1°; O2-C3-C5-C6 -11°; N9-C10-C11-C12 -96°; C10-C11-C12-N13 56°; C11-C12-N13-N14 84°,0.00
2,C1-O2-C3-O4 -2°; O2-C3-C5-C6 -13°; N9-C10-C11-C12 -96°; C10-C11-C12-N13 58°; C11-C12-N13-N14 87°,0.01
3,C1-O2-C3-O4 2°; O2-C3-C5-C6 -2°; N9-C10-C11-C12 103°; C10-C11-C12-N13 -49°; C11-C12-N13-N14 -82°,0.16
4,C1-O2-C3-O4 -2°; O2-C3-C5-C6 10°; N9-C10-C11-C12 -87°; C10-C11-C12-N13 -75°; C11-C12-N13-N14 85°,0.22